**Conformers (calculated, isolated molecules, atoms numbered as in the SMILES, hydrogens last, from a machine-learned potential, ±0.1 kcal/mol)**

**CC(C)c1nc(C(=O)O)no1**

| conformer | shape | ΔE (kcal/mol) |
| --- | --- | --- |
| 1 | C1-C2-C4-N5 -61°; N5-C6-C7-O8 1°; C6-C7-O9-H19 -180° | 0.00 |
| 2 | C1-C2-C4-N5 -118°; N5-C6-C7-O8 -180°; C6-C7-O9-H19 0°; hydrogen bond O9-H···N5 2.11 Å | 0.10 |
| 3 | C1-C2-C4-N5 -61°; N5-C6-C7-O8 180°; C6-C7-O9-H19 0°; hydrogen bond O9-H···N5 2.11 Å | 0.11 |
| 4 | C1-C2-C4-N5 118°; N5-C6-C7-O8 0°; C6-C7-O9-H19 -180° | 0.13 |
| 5 | C1-C2-C4-N5 -62°; N5-C6-C7-O8 1°; C6-C7-O9-H19 0°; hydrogen bond O9-H···N10 2.13 Å | 0.38 |

**C=CN1[C@H](F)O[C@@H](S(N)(=O)=O)C[C@H]1P(C)C**

| conformer | shape | ΔE (kcal/mol) |
| --- | --- | --- |
| 1 | C1-C2-N3-C4 5°; O6-C7-S8-N9 -51°; C7-S8-N9-H22 -68°; C12-C13-P14-C15 -46° | 0.00 |
| 2 | C1-C2-N3-C4 -5°; O6-C7-S8-N9 -59°; C7-S8-N9-H22 107°; C12-C13-P14-C15 -72° | 0.69 |
| 3 | C1-C2-N3-C4 -2°; O6-C7-S8-N9 60°; C7-S8-N9-H22 124°; C12-C13-P14-C15 -73° | 0.86 |
| 4 | C1-C2-N3-C4 -5°; O6-C7-S8-N9 -174°; C7-S8-N9-H22 -118°; C12-C13-P14-C15 -173° | 2.51 |
| 5 | C1-C2-N3-C4 -155°; O6-C7-S8-N9 -62°; C7-S8-N9-H22 107°; C12-C13-P14-C15 -62° | 2.72 |

**C=CN1[C@@H](F)O[C@H](S(N)(=O)=O)C[C@H]1P(C)C**

| conformer | shape | ΔE (kcal/mol) |
| --- | --- | --- |
| 1 | C1-C2-N3-C4 -9°; O6-C7-S8-N9 54°; C7-S8-N9-H22 68°; C12-C13-P14-C15 -176° | 0.00 |
| 2 | C1-C2-N3-C4 -9°; O6-C7-S8-N9 60°; C7-S8-N9-H22 -107°; C12-C13-P14-C15 -176° | 0.71 |
| 3 | C1-C2-N3-C4 -164°; O6-C7-S8-N9 52°; C7-S8-N9-H22 68°; C12-C13-P14-C15 -71° | 1.19 |
| 4 | C1-C2-N3-C4 -164°; O6-C7-S8-N9 59°; C7-S8-N9-H22 -106°; C12-C13-P14-C15 -71° | 1.68 |
| 5 | C1-C2-N3-C4 163°; O6-C7-S8-N9 -35°; C7-S8-N9-H22 -66°; C12-C13-P14-C15 52° | 1.84 |

**CC#CCN(C)/C=C/CCl**

| conformer | shape | ΔE (kcal/mol) |
| --- | --- | --- |
| 1 | C3-C4-N5-C6 -65°; C4-N5-C7-C8 -148°; C7-C8-C9-Cl10 108° | 0.00 |
| 2 | C3-C4-N5-C6 65°; C4-N5-C7-C8 148°; C7-C8-C9-Cl10 113° | 0.10 |
| 3 | C3-C4-N5-C6 -69°; C4-N5-C7-C8 6°; C7-C8-C9-Cl10 -108° | 0.44 |
| 4 | C3-C4-N5-C6 -69°; C4-N5-C7-C8 6°; C7-C8-C9-Cl10 -108° | 0.45 |
| 5 | C3-C4-N5-C6 -70°; C4-N5-C7-C8 8°; C7-C8-C9-Cl10 112° | 0.47 |